**Conformers, calculated (gas phase, atoms numbered as in the SMILES, hydrogens last, machine-learned potential, ±0.4 kJ/mol)**

CS(=O)(=O)[C@@H]1COCCC[C@@H](NN)[C@@H]1OC(F)(F)F

conformer: shape | ΔE (kJ/mol)
1: C1-S2-C5-C6 56°; C10-C11-N12-N13 -65°; C11-N12-N13-H34 31°; C11-C14-O15-C16 87°; C14-O15-C16-F17 -57°; hydrogen bond N12-H···O7 2.30 Å | 0.0
2: C1-S2-C5-C6 -70°; C10-C11-N12-N13 68°; C11-N12-N13-H34 -144°; C11-C14-O15-C16 116°; C14-O15-C16-F17 -66° | 0.4
3: C1-S2-C5-C6 61°; C10-C11-N12-N13 -69°; C11-N12-N13-H34 -88°; C11-C14-O15-C16 90°; C14-O15-C16-F17 179° | 5.9
4: C1-S2-C5-C6 58°; C10-C11-N12-N13 -177°; C11-N12-N13-H34 73°; C11-C14-O15-C16 94°; C14-O15-C16-F17 61° | 7.3
5: C1-S2-C5-C6 -165°; C10-C11-N12-N13 -163°; C11-N12-N13-H34 -164°; C11-C14-O15-C16 88°; C14-O15-C16-F17 -68° | 9.3

CS(=O)(=O)[C@@H]1COCCC[C@@H](NN)[C@H]1OC(F)(F)F

1: C1-S2-C5-C6 76°; C10-C11-N12-N13 -175°; C11-N12-N13-H34 -98°; C11-C14-O15-C16 -129°; C14-O15-C16-F17 61° | 0.0
2: C1-S2-C5-C6 -168°; C10-C11-N12-N13 -64°; C11-N12-N13-H34 86°; C11-C14-O15-C16 -105°; C14-O15-C16-F17 64° | 10.4
3: C1-S2-C5-C6 -169°; C10-C11-N12-N13 -63°; C11-N12-N13-H34 -86°; C11-C14-O15-C16 -106°; C14-O15-C16-F17 -177° | 10.9
4: C1-S2-C5-C6 -156°; C10-C11-N12-N13 -178°; C11-N12-N13-H34 166°; C11-C14-O15-C16 -130°; C14-O15-C16-F17 -175° | 14.6
5: C1-S2-C5-C6 70°; C10-C11-N12-N13 -73°; C11-N12-N13-H34 86°; C11-C14-O15-C16 -103°; C14-O15-C16-F17 -61° | 16.0

CS(=O)(=O)[C@@H]1COCCC[C@H](NN)[C@@H]1OC(F)(F)F

1: C1-S2-C5-C6 56°; C10-C11-N12-N13 168°; C11-N12-N13-H34 -87°; C11-C14-O15-C16 94°; C14-O15-C16-F17 53° | 0.0
2: C1-S2-C5-C6 66°; C10-C11-N12-N13 -178°; C11-N12-N13-H34 -142°; C11-C14-O15-C16 82°; C14-O15-C16-F17 160° | 5.8
3: C1-S2-C5-C6 45°; C10-C11-N12-N13 160°; C11-N12-N13-H34 86°; C11-C14-O15-C16 117°; C14-O15-C16-F17 -60°; hydrogen bond N13-H···O4 2.12 Å | 8.9
4: C1-S2-C5-C6 -177°; C10-C11-N12-N13 -62°; C11-N12-N13-H34 79°; C11-C14-O15-C16 107°; C14-O15-C16-F17 -87° | 11.5
5: C1-S2-C5-C6 -75°; C10-C11-N12-N13 70°; C11-N12-N13-H34 90°; C11-C14-O15-C16 126°; C14-O15-C16-F17 -58° | 18.2

CS(=O)(=O)[C@@H]1COCCC[C@H](NN)[C@H]1OC(F)(F)F

1: C1-S2-C5-C6 -175°; C10-C11-N12-N13 73°; C11-N12-N13-H34 89°; C11-C14-O15-C16 -130°; C14-O15-C16-F17 -46° | 0.0
2: C1-S2-C5-C6 -76°; C10-C11-N12-N13 164°; C11-N12-N13-H34 143°; C11-C14-O15-C16 -128°; C14-O15-C16-F17 61° | 1.0
3: C1-S2-C5-C6 60°; C10-C11-N12-N13 70°; C11-N12-N13-H34 -154°; C11-C14-O15-C16 -112°; C14-O15-C16-F17 -61° | 1.8
4: C1-S2-C5-C6 -120°; C10-C11-N12-N13 -65°; C11-N12-N13-H34 -108°; C11-C14-O15-C16 -123°; C14-O15-C16-F17 -58°; hydrogen bond N13-H···O3 2.17 Å | 11.4
5: C1-S2-C5-C6 57°; C10-C11-N12-N13 70°; C11-N12-N13-H34 90°; C11-C14-O15-C16 -122°; C14-O15-C16-F17 -158° | 11.6

CS(=O)(=O)C1COCOC1

1: C1-S2-C5-C6 63°; S2 on C5 axial | 0.0
2: C1-S2-C5-C6 69°; S2 on C5 equatorial | 8.6
3: C1-S2-C5-C6 -63°; S2 on C5 equatorial | 12.4
4: C1-S2-C5-C6 68° | 21.9
5: C1-S2-C5-C6 -74°; S2 on C5 axial | 25.3

CS(=O)(=O)[C@@H]1CS[C@@H](F)[C@H](OC(=O)[C@@H]2CCCCCS2)C1

1: C1-S2-C5-C6 62°; C8-C10-O11-C12 151°; C10-O11-C12-O13 4°; O11-C12-C14-C15 -146° | 0.0
2: C1-S2-C5-C6 -175°; C8-C10-O11-C12 74°; C10-O11-C12-O13 -1°; O11-C12-C14-C15 47° | 3.3
3: C1-S2-C5-C6 64°; C8-C10-O11-C12 80°; C10-O11-C12-O13 9°; O11-C12-C14-C15 -147° | 5.9
4: C1-S2-C5-C6 71°; C8-C10-O11-C12 76°; C10-O11-C12-O13 4°; O11-C12-C14-C15 -142° | 7.3
5: C1-S2-C5-C6 -68°; C8-C10-O11-C12 152°; C10-O11-C12-O13 -5°; O11-C12-C14-C15 41°; S2 on C5 equatorial; F9 on C8 equatorial; O11 on C10 equatorial | 8.3